A distorted molecule: calculated forces (eV/Å, ±0.009) and positions (Å); atoms in the order of the SMILES, hydrogens last

C=C/C=C(/C=O)C(=O)C(=O)O

Energy above the relaxed shape: 2.446 eV

atom Fx Fy Fz x y z
C1 0.035 -0.039 0.023 1.773 -0.445 2.700
C2 -0.099 0.031 -0.131 0.890 -0.037 1.775
C3 0.300 -0.054 0.390 0.742 -0.771 0.542
C4 0.406 -1.242 -1.038 -0.078 -0.502 -0.504
C5 4.928 -4.642 0.269 -0.020 -1.423 -1.680
O6 -6.094 6.486 0.711 1.052 -2.567 -1.795
C7 -0.189 0.128 -0.118 -1.006 0.639 -0.494
O8 0.110 -0.108 -0.041 -1.528 1.106 0.502
C9 -0.012 0.049 -0.017 -1.314 1.343 -1.830
O10 -0.025 -0.045 -0.012 -0.777 1.061 -2.864
O11 0.019 -0.031 0.049 -2.212 2.312 -1.695
H12 0.009 -0.008 -0.004 2.374 -1.330 2.543
H13 -0.005 0.008 0.003 1.905 0.093 3.627
H14 0.004 0.002 0.016 0.280 0.837 1.943
H15 -0.019 -0.014 -0.040 1.390 -1.633 0.408
H16 0.643 -0.542 -0.021 -0.785 -1.289 -2.453
H17 -0.012 0.021 -0.035 -2.440 2.341 -0.750